# Calculated enthalpies of isomers (gas phase, 298.15 K)

## C8H13NO (±0.2 kcal/mol)

| isomer | ΔH relative to the lowest isomer listed (kcal/mol) |
| --- | --- |
| C=C[C@H](N/C=C/C)C(C)=O | 0.0 |
| C=C[C@H](N/C=C\C)C(C)=O | 1.4 |

## C7H10N2 (±0.4 kcal/mol)

| isomer | ΔH relative to the lowest isomer listed (kcal/mol) |
| --- | --- |
| CC(C)c1cncnc1 | 0.0 |
| NCNc1ccccc1 | 0.6 |
| CC(C)c1cnccn1 | 1.8 |
| Cc1cc(C2CC2)n[nH]1 | 24.8 |
| Cc1cc(C2CC2)[nH]n1 | 25.2 |
| C=CCN(C)/C=C/C#N | 34.3 |
| C=CC[C@H]1N[C@@H]1CC#N | 41.1 |
| C#C[C@H](C=C)N/C=C\N | 72.3 |